# Bond dissociation enthalpy by substituent (computed, gas phase, 298.15 K, ±0.02 eV)

substituent,molecule,product,bond dissociation enthalpy (eV)
acetoxy,CC(=O)Oc1cccnc1OO,CC(=O)Oc1c[c]cnc1OO + [H],4.995
vinyl,C=Cc1cccnc1OO,C=Cc1c[c]cnc1OO + [H],4.996
carbamoyl,NC(=O)c1cccnc1OO,NC(=O)c1c[c]cnc1OO + [H],5.007
carboxy,O=C(O)c1cccnc1OO,O=C(O)c1c[c]cnc1OO + [H],5.018
methylsulfonyl,CS(=O)(=O)c1cccnc1OO,CS(=O)(=O)c1c[c]cnc1OO + [H],5.021